# Reaction enthalpies from bond strengths, calculated (gas phase, 298.15 K, bond dissociation enthalpies in kcal/mol, ±0.5 kcal/mol)

Cc1csc(C(C)C)n1 + bromine, BrBr → Cc1csc(C(C)Br)n1 + bromomethane, CBr: ΔH -4.4 kcal/mol
  broken: C-C in Cc1csc(C(C)C)n1 75.1, Br-Br in bromine, BrBr 46.0
  formed: C-Br in Cc1csc(C(C)Br)n1 55.3, C-Br in bromomethane, CBr 70.2